## Bond lengths and angles (calculated, isolated molecules, atoms numbered as in the SMILES, hydrogens last)

### CC[C@]1(OC(F)(F)F)CC[C@H](OC)[C@H]2C[C@H]([N+](=O)[O-])O[C@]21C(C)C

bond: length (Å)
C1-C2: 1.526
C2-C3: 1.528
C3-O4: 1.476
O4-C5: 1.332
C5-F6: 1.337
C5-F7: 1.331
C5-F8: 1.340
C3-C9: 1.530
C9-C10: 1.522
C10-C11: 1.517
C11-O12: 1.421
O12-C13: 1.411
C11-C14: 1.530
C14-C15: 1.533
C15-C16: 1.523
C16-N17: 1.526
N17=O18: 1.220
N17-O19: 1.220
C16-O20: 1.386
O20-C21: 1.447
C21-C22: 1.554
C22-C23: 1.530
C22-C24: 1.529
C21-C3: 1.566
C21-C14: 1.548

angle: value (degrees)
C1-C2-C3: 117.2
C2-C3-O4: 109.4
C2-C3-C9: 111.5
C2-C3-C21: 114.8
O4-C3-C9: 109.0
O4-C3-C21: 102.1
C9-C3-C21: 109.5
C3-O4-C5: 124.6
O4-C5-F6: 114.2
O4-C5-F7: 107.0
O4-C5-F8: 114.4
F6-C5-F7: 107.3
F6-C5-F8: 106.1
F7-C5-F8: 107.4

### CC[C@]1(OC(F)(F)F)CC[C@H](OC)[C@H]2C[C@H]([N+](=O)[O-])O[C@@]21C(C)C

bond: length (Å)
C1-C2: 1.525
C2-C3: 1.537
C3-O4: 1.462
O4-C5: 1.330
C5-F6: 1.339
C5-F7: 1.327
C5-F8: 1.343
C3-C9: 1.545
C9-C10: 1.529
C10-C11: 1.527
C11-O12: 1.413
O12-C13: 1.412
C11-C14: 1.510
C14-C15: 1.520
C15-C16: 1.534
C16-N17: 1.529
N17=O18: 1.217
N17-O19: 1.220
C16-O20: 1.385
O20-C21: 1.448
C21-C22: 1.561
C22-C23: 1.532
C22-C24: 1.534
C21-C3: 1.560
C21-C14: 1.536

angle: value (degrees)
C1-C2-C3: 115.4
C2-C3-O4: 108.3
C2-C3-C9: 112.1
C2-C3-C21: 114.2
O4-C3-C9: 109.1
O4-C3-C21: 105.6
C9-C3-C21: 107.2
C3-O4-C5: 122.7
O4-C5-F6: 114.3
O4-C5-F7: 108.0
O4-C5-F8: 113.1
F6-C5-F7: 107.9
F6-C5-F8: 106.3
F7-C5-F8: 107.0

### CC[C@]1(OC(F)(F)F)CCCS1

bond: length (Å)
C1-C2: 1.523
C2-C3: 1.524
C3-O4: 1.465
O4-C5: 1.337
C5-F6: 1.330
C5-F7: 1.335
C5-F8: 1.336
C3-C9: 1.523
C9-C10: 1.521
C10-C11: 1.526
C11-S12: 1.825
S12-C3: 1.814

angle: value (degrees)
C1-C2-C3: 113.6
C2-C3-O4: 109.7
C2-C3-C9: 114.7
C2-C3-S12: 110.5
O4-C3-C9: 102.9
O4-C3-S12: 114.1
C9-C3-S12: 104.9
C3-O4-C5: 121.9
O4-C5-F6: 107.9
O4-C5-F7: 112.8
O4-C5-F8: 113.8
F6-C5-F7: 107.1
F6-C5-F8: 107.8
F7-C5-F8: 107.2

### CC[C@]1(OC)C[C@@H](B(O)O)CC[C@H]1C(F)(F)F

bond: length (Å)
C1-C2: 1.523
C2-C3: 1.536
C3-O4: 1.426
O4-C5: 1.414
C3-C6: 1.530
C6-C7: 1.528
C7-B8: 1.580
B8-O9: 1.362
B8-O10: 1.366
C7-C11: 1.536
C11-C12: 1.524
C12-C13: 1.539
C13-C14: 1.524
C14-F15: 1.339
C14-F16: 1.338
C14-F17: 1.345
C13-C3: 1.555

angle: value (degrees)
C1-C2-C3: 114.1
C2-C3-O4: 110.8
C2-C3-C6: 111.5
C2-C3-C13: 108.3
O4-C3-C6: 103.5
O4-C3-C13: 111.7
C6-C3-C13: 111.0
C3-O4-C5: 117.1
C3-C6-C7: 114.2
C6-C7-B8: 113.5
C6-C7-C11: 110.0
B8-C7-C11: 110.8
C7-B8-O9: 117.9
C7-B8-O10: 124.4

### CC[C@]1(OC)CCCC[C@H]2CCC[C@H]3CCCC[C@]231

bond: length (Å)
C1-C2: 1.532
C2-C3: 1.553
C3-O4: 1.437
O4-C5: 1.411
C3-C6: 1.549
C6-C7: 1.526
C7-C8: 1.528
C8-C9: 1.525
C9-C10: 1.534
C10-C11: 1.533
C11-C12: 1.523
C12-C13: 1.524
C13-C14: 1.528
C14-C15: 1.525
C15-C16: 1.525
C16-C17: 1.525
C17-C18: 1.536
C18-C19: 1.554
C19-C3: 1.584
C19-C10: 1.570
C19-C14: 1.572

angle: value (degrees)
C1-C2-C3: 118.5
C2-C3-O4: 108.0
C2-C3-C6: 105.8
C2-C3-C19: 115.3
O4-C3-C6: 109.5
O4-C3-C19: 103.7
C6-C3-C19: 114.3
C3-O4-C5: 119.1
C3-C6-C7: 117.7
C6-C7-C8: 114.4
C7-C8-C9: 114.0
C8-C9-C10: 116.3
C9-C10-C11: 111.8
C9-C10-C19: 117.3